Calculated reaction energies (isolated molecules, 298.15 K, machine-learned potential, ±0.03 eV)

{"reaction": "CSCC=C=CC(C)=O + water (O) → CSCCC(O)=CC(C)=O", "type": "addition of water to the C=C bond", "heat_of_reaction_ev": -1.557}
{"reaction": "CSCC=C=CCCO + chlorine (ClCl) → OCCC=C=CCSCCl + hydrogen chloride (Cl)", "type": "chlorination of a saturated carbon", "heat_of_reaction_ev": -1.094}
{"reaction": "C[Si](C)(C)CC=C=CCN + hydrogen ([H][H]) → C[Si](C)(C)CC=CCCN", "type": "hydrogenation of the C=C bond", "heat_of_reaction_ev": -1.729}
{"reaction": "C[Si](C)(C)CC=C=CO + chlorine (ClCl) → C[Si](C)(C)C(Cl)C=C=CO + hydrogen chloride (Cl)", "type": "chlorination of a saturated carbon", "heat_of_reaction_ev": -1.233}
{"reaction": "C[Si](C)(C)CC=C=Cc1cccs1 + chlorine (ClCl) → C[Si](C)(C)C(Cl)C=C=Cc1cccs1 + hydrogen chloride (Cl)", "type": "chlorination of a saturated carbon", "heat_of_reaction_ev": -1.252}
{"reaction": "Cc1ccc(C=C=CCC=O)cc1 + water (O) → Cc1ccc(C=CC(O)CC=O)cc1", "type": "addition of water to the C=C bond", "heat_of_reaction_ev": -0.954}